## Reaction thermochemistry (computed, gas phase, 298.15 K, ±5 kJ/mol)

reaction: type | heat of reaction (kJ/mol) | Gibbs energy of reaction (kJ/mol)
CC(C)(C)C1OCCNCC1CC1(OC(F)(F)F)CCCC1 + ClCl -> CC(C)(C)C1(Cl)OCCNCC1CC1(OC(F)(F)F)CCCC1 + Cl: chlorination of a saturated carbon | -128 | -122
CC(C)(C)C1OCCNCC1CC1(OC(F)(F)F)CCCC1 + C -> CC1(OC(F)(F)F)CCCC1 + CC1CNCCOC1C(C)(C)C: exchange of groups with methane | 0 | -15
CC(C)(C)C1SCCCC1NC(=O)N(CO)c1cncnn1 + O -> CC(C)(C)C1SCCCC1N + O=C(O)N(CO)c1cncnn1: hydrolysis of the C(=O)-N bond | 43 | 32
CC(C)(C)C1SCCCC1NC(=O)N(CO)c1cncnn1 + ClCl -> CC(C)(C)C1SCCCC1NC(=O)N(c1cncnn1)C(O)Cl + Cl: chlorination of a saturated carbon | -97 | -92
CC(C)(C)C1SCCc2c(F)oc(C(=O)Nc3cc(CN)[nH]n3)c21 + ClCl -> CC(C)(C)C1SCC(Cl)c2c(F)oc(C(=O)Nc3cc(CN)[nH]n3)c21 + Cl: chlorination of a saturated carbon | -116 | -113
CC(C)(C)C1SCCc2c(F)oc(C(=O)Nc3cc(CN)[nH]n3)c21 + OO -> CC(C)(C)C1c2c(C(=O)Nc3cc(CN)[nH]n3)oc(F)c2CCS1=O + O: oxidation of the sulfur atom with hydrogen peroxide | -204 | -197
CC(C)(C)CC(C)(C)C1(C(F)(F)F)CCNc2n[nH]nc2C1NO + C -> CC(C)(C)CC(C)(C)C1(C)CCNc2n[nH]nc2C1NO + FC(F)F: exchange of groups with methane | 3 | -10
CC(C)(C)CC(C)(C)C1(C(F)(F)F)CCNc2n[nH]nc2C1NO + C -> CC + CC(C)CC(C)(C)C1(C(F)(F)F)CCNc2n[nH]nc2C1NO: exchange of groups with methane | 13 | 4
CC(C)(C)CC(C)(C)c1c(F)ncnc1CSC1CCCC1 + ClCl -> CC(C)(C)C(Cl)C(C)(C)c1c(F)ncnc1CSC1CCCC1 + Cl: chlorination of a saturated carbon | -105 | -102
CC(C)(C)CC(C)(C)c1c(F)ncnc1CSC1CCCC1 + C -> CC + CC(CC(C)(C)C)c1c(F)ncnc1CSC1CCCC1: exchange of groups with methane | -29 | -40
CC(C)(C)CC(C)(C)c1nc[nH]c1C(Nc1nnco1)[Si](C)(C)C + ClCl -> CC(C)(C)CC(C)(CCl)c1nc[nH]c1C(Nc1nnco1)[Si](C)(C)C + Cl: chlorination of a saturated carbon | -123 | -119
CC(C)(C)CC(C)(C)c1nc[nH]c1C(Nc1nnco1)[Si](C)(C)C + ClCl -> CC(C)(C)CC(C)(C)c1nc(Cl)[nH]c1C(Nc1nnco1)[Si](C)(C)C + Cl: chlorination of the aromatic ring | -120 | -117
CC(C)(C)CC(C)(CC=Nc1nn[nH]n1)c1ccccc1 + C -> CC(C)(C)C + CC(C)(CC=Nc1nn[nH]n1)c1ccccc1: exchange of groups with methane | -12 | -19
CC(C)(C)CC(C)(CC=Nc1nn[nH]n1)c1ccccc1 + ClCl -> CC(C)(C)CC(C)(c1ccccc1)C(Cl)C=Nc1nn[nH]n1 + Cl: chlorination of a saturated carbon | -115 | -112
CC(C)(C)CC(C1CCCN1)C(C)(C)C + C -> CC(C)(C)C + CC(C1CCCN1)C(C)(C)C: exchange of groups with methane | -12 | -21
CC(C)(C)CC(C1CCCN1)C(C)(C)C + C -> CC(C)(C)C + CC(C)(C)CCC1CCCN1: exchange of groups with methane | -25 | -38
CC(C)(C)CC(Nc1c[nH]c(B(O)OC=NO)n1)Oc1nnc[nH]1 + O[N+](=O)[O-] -> CC(C)(C)CC(Nc1nc(B(O)OC=NO)[nH]c1[N+](=O)[O-])Oc1nnc[nH]1 + O: nitration of the aromatic ring with nitric acid | -121 | -112
CC(C)(C)CC(Nc1c[nH]c(B(O)OC=NO)n1)Oc1nnc[nH]1 + C -> CC + CC(C)CC(Nc1c[nH]c(B(O)OC=NO)n1)Oc1nnc[nH]1: exchange of groups with methane | 5 | -2
CC(C)(C)CCc1c[nH]nn1 + ClCl -> CC(C)(CCl)CCc1c[nH]nn1 + Cl: chlorination of a saturated carbon | -124 | -117
CC(C)(C)CCc1c[nH]nn1 + ClCl -> CC(C)(C)CC(Cl)c1c[nH]nn1 + Cl: chlorination of a saturated carbon | -120 | -115
CC(C)(C)CCc1cc(NC(=O)n2nnnc2F)c2nnsc2c1 + ClCl -> CC(C)(C)CC(Cl)c1cc(NC(=O)n2nnnc2F)c2nnsc2c1 + Cl: chlorination of a saturated carbon | -118 | -113
CC(C)(C)CCc1cc(NC(=O)n2nnnc2F)c2nnsc2c1 + ClCl -> CC(C)(C)CCc1cc(NC(=O)n2nnnc2F)c2nnsc2c1Cl + Cl: chlorination of the aromatic ring | -120 | -116